## Computed conformers (isolated molecules, atoms numbered as in the SMILES, hydrogens last, machine-learned potential, ±0.4 kJ/mol)

### CC(=O)Nc1c[nH]cc1F

conformer: shape | ΔE (kJ/mol)
1: C1-C2-N4-C5 178°; C2-N4-C5-C6 2° | 0.0
2: C1-C2-N4-C5 -1°; C2-N4-C5-C6 0° | 18.0

### CC(=O)Nc1c[nH]nn1

1: C1-C2-N4-C5 179°; C2-N4-C5-C6 0° | 0.0
2: C1-C2-N4-C5 0°; C2-N4-C5-C6 0° | 21.9
3: C1-C2-N4-C5 0°; C2-N4-C5-C6 180° | 25.8